# Calculated conformers (isolated molecules, atoms numbered as in the SMILES, hydrogens last, machine-learned potential, ±0.4 kJ/mol)

## CC(C)[C@@]1(S(C)(=O)=O)CCC[C@H](S(N)(=O)=O)C1

{"conformer": "1", "shape": "C1-C2-C4-S5 80°; C2-C4-S5-C6 -166°; C11-C12-S13-N14 -63°; C12-S13-N14-H35 -119°; C2 on C4 axial; S5 on C4 equatorial; S13 on C12 equatorial", "relative_energy_kj_per_mol": 0.00}
{"conformer": "2", "shape": "C1-C2-C4-S5 75°; C2-C4-S5-C6 82°; C11-C12-S13-N14 177°; C12-S13-N14-H35 -120°; C2 on C4 axial; S5 on C4 equatorial; S13 on C12 equatorial", "relative_energy_kj_per_mol": 0.05}
{"conformer": "3", "shape": "C1-C2-C4-S5 75°; C2-C4-S5-C6 81°; C11-C12-S13-N14 62°; C12-S13-N14-H35 -118°; C2 on C4 axial; S5 on C4 equatorial; S13 on C12 equatorial", "relative_energy_kj_per_mol": 3.23}
{"conformer": "4", "shape": "C1-C2-C4-S5 46°; C2-C4-S5-C6 55°; C11-C12-S13-N14 61°; C12-S13-N14-H35 -116°; C2 on C4 axial; S5 on C4 equatorial; S13 on C12 equatorial", "relative_energy_kj_per_mol": 8.16}
{"conformer": "5", "shape": "C1-C2-C4-S5 -87°; C2-C4-S5-C6 -179°; C11-C12-S13-N14 61°; C12-S13-N14-H35 -118°; C2 on C4 axial; S5 on C4 equatorial; S13 on C12 equatorial", "relative_energy_kj_per_mol": 9.44}

## CC(C)[C@@]1(S(C)(=O)=O)SCC[C@@]1(C)C[C@H]1CCCOC1

{"conformer": "1", "shape": "C1-C2-C4-S5 -63°; C2-C4-S5-C6 70°; C11-C12-C14-C15 55°; C12-C14-C15-C16 144°; C14 on C15 equatorial", "relative_energy_kj_per_mol": 0.00}
{"conformer": "2", "shape": "C1-C2-C4-S5 -60°; C2-C4-S5-C6 175°; C11-C12-C14-C15 -77°; C12-C14-C15-C16 64°; C14 on C15 equatorial", "relative_energy_kj_per_mol": 15.33}
{"conformer": "3", "shape": "C1-C2-C4-S5 -57°; C2-C4-S5-C6 77°; C11-C12-C14-C15 -67°; C12-C14-C15-C16 154°", "relative_energy_kj_per_mol": 18.21}
{"conformer": "4", "shape": "C1-C2-C4-S5 71°; C2-C4-S5-C6 78°; C11-C12-C14-C15 -67°; C12-C14-C15-C16 152°", "relative_energy_kj_per_mol": 19.66}
{"conformer": "5", "shape": "C1-C2-C4-S5 66°; C2-C4-S5-C6 73°; C11-C12-C14-C15 58°; C12-C14-C15-C16 163°", "relative_energy_kj_per_mol": 25.57}